Computed bond strengths (gas phase, 298.15 K, some bonds left out, machine-learned potential, ±2 kJ/mol):

C1=C(C2CC2)CC1:

bond	radicals formed	bond dissociation enthalpy (kJ/mol)
C-C	[C]1=CCC1 + [CH]1CC1	473.5
C-H	[C]1=C(C2CC2)CC1 + [H]	466.8
C-H	[CH]1CC1C1=CCC1 + [H]	454.7
C-H	C1=C([C]2CC2)CC1 + [H]	398.1
C-H	[CH]1CC=C1C1CC1 + [H]	380.4
C-H	[CH]1C=C(C2CC2)C1 + [H]	375.8

c1ccc(-c2ccccc2-c2ccccc2)cc1:

bond	radicals formed	bond dissociation enthalpy (kJ/mol)
C-C	[c]1ccccc1 + [c]1ccccc1-c1ccccc1	487.4
C-H	[c]1ccc(-c2ccccc2-c2ccccc2)cc1 + [H]	472.3
C-H	[c]1ccc(-c2ccccc2)c(-c2ccccc2)c1 + [H]	472.0
C-H	[c]1ccccc1-c1ccccc1-c1ccccc1 + [H]	472.0
C-H	[c]1cccc(-c2ccccc2)c1-c1ccccc1 + [H]	471.5
C-H	[c]1cccc(-c2ccccc2-c2ccccc2)c1 + [H]	470.8

CONC(=O)NS(C)(=O)=O:

bond	radicals formed	bond dissociation enthalpy (kJ/mol)
N-H	CONC(=O)[N]S(C)(=O)=O + [H]	466.4
C-H	[CH2]S(=O)(=O)NC(=O)NOC + [H]	438.5
C-H	[CH2]ONC(=O)NS(C)(=O)=O + [H]	415.3
C-N	CON[C]=O + CS([NH])(=O)=O	391.5
N-H	CO[N]C(=O)NS(C)(=O)=O + [H]	364.9
N-S	CONC([NH])=O + C[S](=O)=O	329.5
C-S	CONC(=O)N[S](=O)=O + [CH3]	327.1
C-N	CO[NH] + CS(=O)(=O)N[C]=O	323.2
N-O	C[O] + CS(=O)(=O)NC([NH])=O	252.3
C-O	[CH3] + CS(=O)(=O)NC(=O)N[O]	236.1

CC(C)(Br)CS:

bond	radicals formed	bond dissociation enthalpy (kJ/mol)
C-H	[CH2]C(C)(Br)CS + [H]	417.0
C-H	CC(C)(Br)[CH]S + [H]	386.5
C-C	[CH3] + C[C](Br)CS	364.0
S-H	CC(C)(Br)C[S] + [H]	362.7
C-C	C[C](C)Br + [CH2]S	342.7
C-S	[CH2]C(C)(C)Br + [SH]	304.0
C-Br	C[C](C)CS + [Br]	288.6

NC(=O)CC=CCOP(=O)(O)O:

bond	radicals formed	bond dissociation enthalpy (kJ/mol)
O-P	NC(=O)CC=CCO[P](=O)O + [OH]	527.2
O-P	NC(=O)CC=CC[O] + O=[P](O)O	503.2
O-H	NC(=O)CC=CCOP([O])(=O)O + [H]	487.7
N-H	[NH]C(=O)CC=CCOP(=O)(O)O + [H]	470.7
C-H	NC(=O)CC=[C]COP(=O)(O)O + [H]	457.6
C-C	[CH]=CCC(N)=O + [CH2]OP(=O)(O)O	457.2
C-H	NC(=O)C[C]=CCOP(=O)(O)O + [H]	453.9
C-C	[CH2]C(N)=O + [CH]=CCOP(=O)(O)O	445.5
C-N	[NH2] + O=[C]CC=CCOP(=O)(O)O	433.5
C-H	NC(=O)[CH]C=CCOP(=O)(O)O + [H]	369.4
C-O	[CH2]C=CCC(N)=O + [O]P(=O)(O)O	356.4
C-H	NC(=O)CC=C[CH]OP(=O)(O)O + [H]	355.0
C-C	N[C]=O + [CH2]C=CCOP(=O)(O)O	337.6

NC(=O)C1CCCC(C(=O)O)O1:

bond	radicals formed	bond dissociation enthalpy (kJ/mol)
N-H	[NH]C(=O)C1CCCC(C(=O)O)O1 + [H]	483.3
O-H	NC(=O)C1CCCC(C([O])=O)O1 + [H]	461.2
C-O	NC(=O)C1CCCC([C]=O)O1 + [OH]	454.9
C-N	[NH2] + O=[C]C1CCCC(C(=O)O)O1	429.1
C-H	NC(=O)C1CC[CH]C(C(=O)O)O1 + [H]	422.9
C-H	NC(=O)C1[CH]CCC(C(=O)O)O1 + [H]	421.6
C-H	NC(=O)C1C[CH]CC(C(=O)O)O1 + [H]	416.0
C-C	NC(=O)C1CCC[CH]O1 + O=[C]O	367.6
C-C	N[C]=O + O=C(O)C1CCC[CH]O1	360.3

Fc1ccc(Cc2ccccc2)nn1:

bond	radicals formed	bond dissociation enthalpy (kJ/mol)
C-F	[F] + [c]1ccc(Cc2ccccc2)nn1	524.5
C-H	Fc1ccc(Cc2cc[c]cc2)nn1 + [H]	472.9
C-H	Fc1[c]cc(Cc2ccccc2)nn1 + [H]	472.9
C-H	Fc1ccc(Cc2c[c]ccc2)nn1 + [H]	471.5
C-H	Fc1ccc(Cc2[c]cccc2)nn1 + [H]	470.9
C-H	Fc1c[c]c(Cc2ccccc2)nn1 + [H]	468.8
C-C	[CH2]c1ccc(F)nn1 + [c]1ccccc1	390.6
C-C	Fc1cc[c]nn1 + [CH2]c1ccccc1	379.0
C-H	Fc1ccc([CH]c2ccccc2)nn1 + [H]	347.5

Cc1ccc(C2C=CC(C(F)F)C=C2)cc1:

bond	radicals formed	bond dissociation enthalpy (kJ/mol)
C-F	Cc1ccc(C2C=CC([CH]F)C=C2)cc1 + [F]	510.5
C-H	Cc1c[c]c(C2C=CC(C(F)F)C=C2)cc1 + [H]	470.7
C-H	Cc1[c]cc(C2C=CC(C(F)F)C=C2)cc1 + [H]	470.3
C-H	Cc1ccc(C2C=[C]C(C(F)F)C=C2)cc1 + [H]	463.9
C-H	Cc1ccc(C2[C]=CC(C(F)F)C=C2)cc1 + [H]	462.9
C-C	[CH3] + FC(F)C1C=CC(c2cc[c]cc2)C=C1	432.9
C-H	Cc1ccc(C2C=CC([C](F)F)C=C2)cc1 + [H]	426.8
C-H	[CH2]c1ccc(C2C=CC(C(F)F)C=C2)cc1 + [H]	374.4
C-C	Cc1cc[c]cc1 + FC(F)C1C=C[CH]C=C1	330.5
C-H	Cc1ccc(C2C=C[C](C(F)F)C=C2)cc1 + [H]	321.9
C-C	Cc1ccc(C2C=C[CH]C=C2)cc1 + F[CH]F	298.5
C-H	Cc1ccc([C]2C=CC(C(F)F)C=C2)cc1 + [H]	295.5